## Geometry and vibrations of C=C[C@H]1C(=O)N[C@@H]1c1ccc(OC)cc1, C12H13NO2, computed (isolated molecules, Å, at the energy minimum)

Harmonic vibrations (cm^-1): 26, 34, 54, 72, 103, 163, 169, 216, 237, 247, 267, 348, 352, 416, 426, 437, 474, 501, 549, 583, 635, 642, 716, 736, 748, 795, 826, 849, 864, 917, 941, 943, 964, 984, 1004, 1014, 1030, 1065, 1082, 1128, 1152, 1180, 1183, 1193, 1205, 1214, 1242, 1257, 1285, 1296, 1324, 1329, 1339, 1385, 1400, 1460, 1467, 1480, 1507, 1517, 1556, 1632, 1666, 1692, 1854, 3022, 3052, 3091, 3092, 3144, 3152, 3160, 3172, 3179, 3207, 3220, 3242, 3616
Zero-point energy: 142.6 kcal/mol
Entropy at 298.15 K (vibrations below 60 cm^-1 counted as 60): 496.3 J/(mol K)
Rotational constants (GHz): 1.368, 0.281, 0.255

28
C=C[C@H]1C(=O)N[C@@H]1c1ccc(OC)cc1 C12H13NO2
H 2.520 -2.040 4.864
H -0.718 3.329 -1.056
O -0.203 2.610 -3.769
H -2.478 -1.828 -4.186
C -1.000 1.086 -0.945
H 1.667 1.472 -0.504
C -0.727 -0.212 1.178
H -2.060 0.992 -0.701
C -0.162 0.578 0.188
C -1.785 -0.167 -3.092
N -0.656 2.411 -1.465
H 3.043 0.541 1.333
C 1.985 0.334 1.273
H 0.238 -0.044 -2.398
H -2.738 0.349 -3.138
C 1.695 -1.757 4.219
H -0.432 -1.351 2.969
C -0.687 0.532 -2.378
H -1.788 -0.428 1.148
C -1.652 -1.360 -3.670
C 1.404 -0.468 2.260
C 1.209 0.847 0.252
C -0.451 2.012 -2.757
H -0.710 -1.891 -3.646
H 0.942 -1.226 4.803
O 2.250 -0.924 3.220
H 1.251 -2.653 3.783
C 0.042 -0.742 2.215